Calculated conformers (gas phase, atoms numbered as in the SMILES, hydrogens last, ±0.1 kcal/mol)

COC[Si@](C)(C/C=N/O)[C@@]12CC[C@@H](C(C)(C)C)C[C@@H]1CCN2:

{"conformer": "1", "shape": "C1-O2-C3-Si4 -177°; O2-C3-Si4-C5 -56°; C3-Si4-C6-C7 -54°; Si4-C6-C7-N8 20°; C7-N8-O9-H34 178°", "delta_e_kcal_per_mol": 0.00}
{"conformer": "2", "shape": "C1-O2-C3-Si4 179°; O2-C3-Si4-C5 171°; C3-Si4-C6-C7 164°; Si4-C6-C7-N8 -97°; C7-N8-O9-H34 178°", "delta_e_kcal_per_mol": 0.11}
{"conformer": "3", "shape": "C1-O2-C3-Si4 -174°; O2-C3-Si4-C5 -178°; C3-Si4-C6-C7 68°; Si4-C6-C7-N8 -99°; C7-N8-O9-H34 177°", "delta_e_kcal_per_mol": 0.21}
{"conformer": "4", "shape": "C1-O2-C3-Si4 177°; O2-C3-Si4-C5 158°; C3-Si4-C6-C7 -73°; Si4-C6-C7-N8 -106°; C7-N8-O9-H34 180°", "delta_e_kcal_per_mol": 0.51}
{"conformer": "5", "shape": "C1-O2-C3-Si4 -179°; O2-C3-Si4-C5 176°; C3-Si4-C6-C7 -173°; Si4-C6-C7-N8 -94°; C7-N8-O9-H34 178°; hydrogen bond N22-H···O2 2.27 Å", "delta_e_kcal_per_mol": 0.58}

C#CCC(O)(O)C(F)F:

{"conformer": "1", "shape": "C2-C3-C4-O5 72°; C3-C4-O5-H13 179°; C3-C4-O6-H14 52°; C3-C4-C7-F8 -168°", "delta_e_kcal_per_mol": 0.00}
{"conformer": "2", "shape": "C2-C3-C4-O5 49°; C3-C4-O5-H13 -43°; C3-C4-O6-H14 160°; C3-C4-C7-F8 -59°", "delta_e_kcal_per_mol": 0.80}
{"conformer": "3", "shape": "C2-C3-C4-O5 58°; C3-C4-O5-H13 60°; C3-C4-O6-H14 173°; C3-C4-C7-F8 -167°", "delta_e_kcal_per_mol": 0.89}
{"conformer": "4", "shape": "C2-C3-C4-O5 52°; C3-C4-O5-H13 -47°; C3-C4-O6-H14 174°; C3-C4-C7-F8 178°", "delta_e_kcal_per_mol": 1.06}
{"conformer": "5", "shape": "C2-C3-C4-O5 63°; C3-C4-O5-H13 -179°; C3-C4-O6-H14 164°; C3-C4-C7-F8 -176°", "delta_e_kcal_per_mol": 1.78}

15
C#CCC(O)(O)C(F)F conformer 1, 0.00 kcal/mol
C -0.275 2.934 0.619
C 0.046 1.784 0.780
C 0.368 0.368 0.922
C -0.013 -0.394 -0.348
O 0.911 -0.040 -1.328
O -1.329 -0.142 -0.742
C 0.014 -1.901 -0.097
F -0.058 -2.546 -1.286
F 1.183 -2.253 0.485
H -0.529 3.958 0.492
H -0.186 -0.048 1.764
H 1.431 0.230 1.109
H 0.689 -0.535 -2.124
H -1.437 0.816 -0.776
H -0.812 -2.232 0.529

15
C#CCC(O)(O)C(F)F conformer 2, 0.80 kcal/mol
C 2.853 -0.728 0.440
C 1.862 -0.421 -0.173
C 0.626 -0.007 -0.828
C -0.530 -0.016 0.172
O -0.231 0.640 1.362
O -0.874 -1.356 0.397
C -1.743 0.725 -0.389
F -1.425 2.009 -0.671
F -2.132 0.144 -1.546
H 3.741 -1.016 0.946
H 0.379 -0.680 -1.647
H 0.740 1.000 -1.228
H 0.662 0.380 1.621
H -1.352 -1.390 1.231
H -2.576 0.716 0.313

15
C#CCC(O)(O)C(F)F conformer 3, 0.89 kcal/mol
C 1.961 1.969 -0.568
C 0.885 1.436 -0.664
C -0.410 0.774 -0.773
C -0.616 -0.310 0.282
O -0.509 0.174 1.591
O -1.873 -0.851 0.024
C 0.467 -1.388 0.210
F 0.071 -2.446 0.963
F 0.597 -1.827 -1.061
H 2.906 2.445 -0.489
H -1.217 1.498 -0.652
H -0.524 0.320 -1.755
H -1.180 0.851 1.713
H -1.987 -1.610 0.606
H 1.429 -1.036 0.572

15
C#CCC(O)(O)C(F)F conformer 4, 1.06 kcal/mol
C -1.466 -1.099 -2.380
C -0.884 -1.113 -1.326
C -0.209 -1.037 -0.034
C 0.282 0.387 0.228
O -0.717 1.337 0.068
O 1.368 0.609 -0.630
C 0.782 0.512 1.666
F 1.258 1.764 1.866
F -0.218 0.302 2.549
H -1.966 -1.115 -3.317
H 0.642 -1.716 -0.011
H -0.902 -1.317 0.759
H -1.164 1.145 -0.764
H 1.611 1.536 -0.539
H 1.585 -0.196 1.867

COC(=O)c1nc(SC)cs1:

{"conformer": "1", "shape": "C1-O2-C3-O4 0°; O2-C3-C5-N6 0°; N6-C7-S8-C9 0°", "delta_e_kcal_per_mol": 0.00}
{"conformer": "2", "shape": "C1-O2-C3-O4 0°; O2-C3-C5-N6 1°; N6-C7-S8-C9 -12°", "delta_e_kcal_per_mol": 0.01}
{"conformer": "3", "shape": "C1-O2-C3-O4 0°; O2-C3-C5-N6 3°; N6-C7-S8-C9 -25°", "delta_e_kcal_per_mol": 0.04}
{"conformer": "4", "shape": "C1-O2-C3-O4 0°; O2-C3-C5-N6 -179°; N6-C7-S8-C9 -1°", "delta_e_kcal_per_mol": 0.59}

18
COC(=O)c1nc(SC)cs1 conformer 1, 0.00 kcal/mol
C 1.816 1.188 -2.742
O 1.072 0.724 -1.607
C 0.727 -0.558 -1.676
O 0.994 -1.299 -2.592
C -0.038 -1.005 -0.490
N -0.361 -0.262 0.536
C -1.065 -0.998 1.443
S -1.645 -0.289 2.937
C -1.045 1.396 2.741
C -1.273 -2.312 1.093
S -0.563 -2.635 -0.420
H 1.228 1.073 -3.649
H 2.739 0.624 -2.841
H 2.020 2.233 -2.544
H -1.367 1.924 3.635
H 0.038 1.411 2.669
H -1.479 1.857 1.859
H -1.797 -3.071 1.648

18
COC(=O)c1nc(SC)cs1 conformer 2, 0.01 kcal/mol
C 1.848 -2.530 1.573
O 1.061 -1.503 0.955
C 1.685 -0.335 0.848
O 2.811 -0.113 1.224
C 0.846 0.700 0.202
N -0.380 0.537 -0.222
C -0.845 1.699 -0.765
S -2.475 1.821 -1.396
C -2.940 0.082 -1.409
C 0.045 2.747 -0.752
S 1.507 2.265 -0.024
H 1.223 -3.414 1.564
H 2.761 -2.694 1.009
H 2.102 -2.246 2.591
H -2.268 -0.488 -2.042
H -2.934 -0.324 -0.403
H -3.947 0.055 -1.817
H -0.099 3.742 -1.134

18
COC(=O)c1nc(SC)cs1 conformer 3, 0.04 kcal/mol
C 1.861 -1.564 2.556
O 1.061 -0.964 1.529
C 0.872 0.342 1.685
O 1.316 1.005 2.591
C 0.040 0.928 0.608
N -0.513 0.268 -0.374
C -1.208 1.125 -1.180
S -2.123 0.535 -2.553
C -1.226 -0.991 -2.889
C -1.169 2.444 -0.798
S -0.254 2.618 0.627
H 1.953 -2.606 2.276
H 2.835 -1.086 2.601
H 1.368 -1.465 3.520
H -0.198 -0.777 -3.166
H -1.250 -1.640 -2.020
H -1.742 -1.459 -3.723
H -1.623 3.287 -1.290

18
COC(=O)c1nc(SC)cs1 conformer 4, 0.59 kcal/mol
C 1.681 -1.840 -3.017
O 0.607 -1.564 -2.109
C 0.885 -0.616 -1.199
O 1.928 -0.028 -1.122
C -0.277 -0.402 -0.302
N -0.263 0.478 0.665
C -1.449 0.464 1.334
S -1.739 1.539 2.687
C -0.153 2.388 2.761
C -2.374 -0.441 0.868
S -1.731 -1.299 -0.454
H 2.556 -2.179 -2.469
H 1.935 -0.947 -3.580
H 1.311 -2.619 -3.674
H -0.234 3.080 3.595
H 0.651 1.681 2.938
H 0.033 2.932 1.841
H -3.367 -0.627 1.238

OC[C@H]1CCc2ocnc2[C@]1(Br)/N=N/[C@H]1CCC[C@H]2COCC[C@@H]21:

{"conformer": "1", "shape": "H25-O1-C2-C3 -66°; O1-C2-C3-C4 -40°; C10-C11-N13-N14 114°; N13-N14-C15-C16 112°", "delta_e_kcal_per_mol": 0.00}
{"conformer": "2", "shape": "H25-O1-C2-C3 -172°; O1-C2-C3-C4 70°; C10-C11-N13-N14 111°; N13-N14-C15-C16 108°", "delta_e_kcal_per_mol": 0.27}
{"conformer": "3", "shape": "H25-O1-C2-C3 71°; O1-C2-C3-C4 67°; C10-C11-N13-N14 111°; N13-N14-C15-C16 113°", "delta_e_kcal_per_mol": 0.57}
{"conformer": "4", "shape": "H25-O1-C2-C3 -66°; O1-C2-C3-C4 -40°; C10-C11-N13-N14 114°; N13-N14-C15-C16 -15°", "delta_e_kcal_per_mol": 1.50}
{"conformer": "5", "shape": "H25-O1-C2-C3 -173°; O1-C2-C3-C4 70°; C10-C11-N13-N14 -48°; N13-N14-C15-C16 -111°", "delta_e_kcal_per_mol": 3.48}

OC[C@H]1CCc2ocnc2[C@]1(Br)/N=N/[C@H]1CCC[C@@H]2COCC[C@@H]21:

{"conformer": "1", "shape": "H25-O1-C2-C3 71°; O1-C2-C3-C4 69°; C10-C11-N13-N14 123°; N13-N14-C15-C16 135°; N14 on C15 axial; C20 on C19 equatorial; C23 on C24 axial; C18 on C19 axial; C15 on C24 equatorial", "delta_e_kcal_per_mol": 0.00}
{"conformer": "2", "shape": "H25-O1-C2-C3 -69°; O1-C2-C3-C4 -40°; C10-C11-N13-N14 -34°; N13-N14-C15-C16 121°; N14 on C15 axial; C20 on C19 equatorial; C23 on C24 axial; C18 on C19 axial; C15 on C24 equatorial", "delta_e_kcal_per_mol": 0.63}
{"conformer": "3", "shape": "H25-O1-C2-C3 71°; O1-C2-C3-C4 73°; C10-C11-N13-N14 -116°; N13-N14-C15-C16 119°; N14 on C15 axial; C20 on C19 equatorial; C23 on C24 axial; C18 on C19 axial; C15 on C24 equatorial", "delta_e_kcal_per_mol": 1.86}
{"conformer": "4", "shape": "H25-O1-C2-C3 71°; O1-C2-C3-C4 72°; C10-C11-N13-N14 -112°; N13-N14-C15-C16 129°; N14 on C15 axial; C20 on C19 equatorial; C23 on C24 axial; C18 on C19 axial; C15 on C24 equatorial", "delta_e_kcal_per_mol": 1.96}
{"conformer": "5", "shape": "H25-O1-C2-C3 -173°; O1-C2-C3-C4 73°; C10-C11-N13-N14 -46°; N13-N14-C15-C16 -1°; N14 on C15 axial; C20 on C19 equatorial; C23 on C24 axial; C18 on C19 axial; C15 on C24 equatorial", "delta_e_kcal_per_mol": 2.04}

OC[C@H]1CCc2ocnc2[C@]1(Br)/N=N/[C@@H]1CCC[C@H]2COCC[C@H]21:

{"conformer": "1", "shape": "H25-O1-C2-C3 -66°; O1-C2-C3-C4 -39°; C10-C11-N13-N14 117°; N13-N14-C15-C16 -118°; N14 on C15 equatorial; C20 on C19 axial; C23 on C24 equatorial; C18 on C19 equatorial; C15 on C24 axial", "delta_e_kcal_per_mol": 0.00}
{"conformer": "2", "shape": "H25-O1-C2-C3 72°; O1-C2-C3-C4 67°; C10-C11-N13-N14 -42°; N13-N14-C15-C16 -120°; N14 on C15 equatorial; C20 on C19 axial; C23 on C24 equatorial; C18 on C19 equatorial; C15 on C24 axial", "delta_e_kcal_per_mol": 2.70}
{"conformer": "3", "shape": "H25-O1-C2-C3 -69°; O1-C2-C3-C4 -40°; C10-C11-N13-N14 -31°; N13-N14-C15-C16 9°; N14 on C15 equatorial; C20 on C19 axial; C23 on C24 equatorial; C18 on C19 equatorial; C15 on C24 axial", "delta_e_kcal_per_mol": 3.79}
{"conformer": "4", "shape": "H25-O1-C2-C3 74°; O1-C2-C3-C4 -39°; C10-C11-N13-N14 120°; N13-N14-C15-C16 -115°; N14 on C15 equatorial; C20 on C19 axial; C23 on C24 equatorial; C18 on C19 equatorial; C15 on C24 axial", "delta_e_kcal_per_mol": 4.68}
{"conformer": "5", "shape": "H25-O1-C2-C3 163°; O1-C2-C3-C4 -180°; C10-C11-N13-N14 -93°; N13-N14-C15-C16 -134°; N14 on C15 equatorial; C20 on C19 axial; C23 on C24 equatorial; C18 on C19 equatorial; C15 on C24 axial", "delta_e_kcal_per_mol": 5.78}